Isomers of C15H13NS, computed (isolated molecules, 298.15 K, machine-learned potential, ±3 kJ/mol)

{"isomer": "c1ccc(CCc2cccc3nscc23)cc1", "relative_enthalpy_kj_per_mol": 20.3}
{"isomer": "Sc1c[nH]c2cc(Cc3ccccc3)ccc12", "relative_enthalpy_kj_per_mol": 0.0}